Electron affinities of radicals (computed, gas phase, 298.15 K, from a machine-learned potential, ±0.02 eV)

radical	anion	electron affinity (eV)
C=CCC(CC#N)=N[O]	C=CCC(CC#N)=N[O-]	2.217
C=CCC([CH]C#N)=NO	C=CCC([CH-]C#N)=NO	2.254